# Conformers (computed, gas phase, atoms numbered as in the SMILES, hydrogens last, ±0.1 kcal/mol)

## COC(=O)CN(C=O)CCCl

conformer	shape	ΔE (kcal/mol)
1	C1-O2-C3-O4 1°; O2-C3-C5-N6 164°; C3-C5-N6-C7 -73°; C5-N6-C7-O8 -3°; C5-N6-C9-C10 -73°	0.00
2	C1-O2-C3-O4 2°; O2-C3-C5-N6 165°; C3-C5-N6-C7 76°; C5-N6-C7-O8 -170°; C5-N6-C9-C10 71°	0.09
3	C1-O2-C3-O4 2°; O2-C3-C5-N6 -179°; C3-C5-N6-C7 -104°; C5-N6-C7-O8 -1°; C5-N6-C9-C10 73°	0.18
4	C1-O2-C3-O4 0°; O2-C3-C5-N6 179°; C3-C5-N6-C7 -81°; C5-N6-C7-O8 -3°; C5-N6-C9-C10 -65°	0.23
5	C1-O2-C3-O4 -4°; O2-C3-C5-N6 -21°; C3-C5-N6-C7 80°; C5-N6-C7-O8 -172°; C5-N6-C9-C10 82°	0.85

## O=C1CCC(C2CC2)CC1

conformer	shape	ΔE (kcal/mol)
1	C4-C5-C6-C7 83°	0.00
2	C4-C5-C6-C7 -83°	1.05
3	C4-C5-C6-C7 -45°	1.74
4	C4-C5-C6-C7 -155°	3.74